# Reaction enthalpies from bond strengths (calculated, gas phase, 298.15 K, bond dissociation enthalpies in kcal/mol, ±0.5 kcal/mol)

C#CCC=C[Si](C)(C)C + Cl -> C#CC(Cl)C=C[Si](C)(C)C + [H][H]: ΔH 17.7 kcal/mol
  broken: C-H in C#CCC=C[Si](C)(C)C 77.7, Cl-H in Cl 103.0
  formed: C-Cl in C#CC(Cl)C=C[Si](C)(C)C 58.9, H-H in [H][H] 104.1